Enthalpies of isomers (computed, isolated molecules, 298.15 K)

C7H13NO3 (±2 kJ/mol)

isomer: ΔH relative to the lowest isomer listed (kJ/mol)
- COCN(C(=O)O)C1CCC1: 57
- CN(C)C(=O)CCC(=O)CO: 0

C8H13FO (±0.8 kJ/mol)

- CC(C)(C)[C@@H](C=O)/C=C/F: 5
- CC(C)(C)[C@@H](C=O)/C=C\F: 0

C14H25N3O3S (±1.3 kJ/mol)

- CO[C@@H]1c2nc[nH]c2[C@@](CSC)([C@@H](C)CO)CO[C@H]1CN: 9
- CO[C@@H]1c2nc[nH]c2[C@@](CSC)([C@H](C)CO)CO[C@H]1CN: 4
- CO[C@@H]1c2nc[nH]c2[C@@](CSC)([C@H](C)CO)CO[C@@H]1CN: 2
- CO[C@@H]1c2nc[nH]c2[C@@](CSC)([C@@H](C)CO)CO[C@@H]1CN: 0